**Electron affinities of radicals (calculated, gas phase, 298.15 K, ±0.5 kcal/mol)**

radical	anion	electron affinity (kcal/mol)
[NH]CC1CC(CN)CO1	[NH-]CC1CC(CN)CO1	21.2
[NH]CC1COC(C2CC2)C1	[NH-]CC1COC(C2CC2)C1	22.3
[NH]CC1COC(CN)C1	[NH-]CC1COC(CN)C1	23.1
NCC1CO[C](C(N)=O)C1	NCC1CO[C-](C(N)=O)C1	23.7
[NH]CC1COC(C(N)=O)C1	[NH-]CC1COC(C(N)=O)C1	26.4
[NH]CC1COC(C(F)(F)F)C1	[NH-]CC1COC(C(F)(F)F)C1	27.8
NCC1CO[C](C=O)C1	NCC1CO[C-](C=O)C1	27.8
[NH]CC1COC(Br)C1	[NH-]CC1COC(Br)C1	28.1
[NH]CC1COC(C=O)C1	[NH-]CC1COC(C=O)C1	28.9
[NH]C(=O)C1CC(CN)CO1	[NH-]C(=O)C1CC(CN)CO1	67.7